# Conformers of OC[C@@]1(Br)C[C@H]2NCC[C@]21NO, calculated (isolated molecules, atoms numbered as in the SMILES, hydrogens last, machine-learned potential, ±0.1 kcal/mol)

conformer: shape | ΔE (kcal/mol)
1: H13-O1-C2-C3 60°; O1-C2-C3-Br4 -63°; C9-C10-N11-O12 67°; C10-N11-O12-H25 -126° | 0.00
2: H13-O1-C2-C3 -57°; O1-C2-C3-Br4 61°; C9-C10-N11-O12 -67°; C10-N11-O12-H25 127° | 1.18
3: H13-O1-C2-C3 -56°; O1-C2-C3-Br4 -59°; C9-C10-N11-O12 67°; C10-N11-O12-H25 -127° | 1.86
4: H13-O1-C2-C3 59°; O1-C2-C3-Br4 -64°; C9-C10-N11-O12 64°; C10-N11-O12-H25 115° | 2.40
5: H13-O1-C2-C3 -53°; O1-C2-C3-Br4 70°; C9-C10-N11-O12 -138°; C10-N11-O12-H25 -105° | 2.45